Acidities of CC(=[N+]=[N-])S(C)(=O)=O, calculated (isolated molecules, 298.15 K, ±1.9 kJ/mol):

{"ion_formed": "[CH2-]S(=O)(=O)C(C)=[N+]=[N-]", "atom": "C", "deprotonation_enthalpy_kj_per_mol": 1506.3}